**Deprotonation enthalpies (calculated, gas phase, 298.15 K, ±1.9 kJ/mol)**

N=CC=CCC(=O)O:

ion formed: atom, deprotonation enthalpy (kJ/mol)
N=CC=CCC(=O)[O-]: O, 1410
N=CC=C[CH-]C(=O)O: C, 1416

NC(=O)c1ccn[nH]1:

NC(=O)c1ccn[n-]1: N, 1424
[NH-]C(=O)c1ccn[nH]1: N, 1457

CC=NC(=O)CS:

CC=NC(=O)C[S-]: S, 1429
CC=NC(=O)[CH-]S: C, 1471

O=CC1COC(F)C1:

O=C[C-]1COC(F)C1: C, 1486